Calculated isomers (isolated molecules, 298.15 K, machine-learned potential, ±0.016 eV)

C16H25N3O3

isomer	enthalpy above the lowest of these (eV)
CC(C)[C@H]1NCCN1Cc1ccc(C(=O)O[C@H]2CCOC2)[nH]1	0.000
CC(C)[C@H]1NCCN1Cc1ccc(C(=O)O[C@@H]2CCOC2)[nH]1	0.026

C6H9FN2

isomer	enthalpy above the lowest of these (eV)
CC(C)c1nc(F)c[nH]1	0.000
CC(C)c1cc(F)n[nH]1	0.534
CC(C)c1cc(F)[nH]n1	0.667